Tautomers (calculated, isolated molecules, 298.15 K, from a machine-learned potential, ±0.5 kcal/mol)

tautomer A: tautomer B; ΔH (A to B) (kcal/mol); ΔG (A to B) (kcal/mol)
NC=C(N)C(O)OC=CO: NCC(N)C(=O)OCC=O; -24.9; -25.2
NCC(N)C(=O)OC=CO: NCC(N)C(=O)OCC=O; -6.8; -7.2
N=C(CN)C(O)OCC=O: NCC(N)C(=O)OCC=O; -16.8; -17.0
N=CC(N)C(O)OCC=O: NCC(N)C(=O)OCC=O; -20.8; -20.2
N=C(CN)C(O)OCO: NCC(N)C(=O)OCO; -17.2; -16.8
NCC(N)=C(O)OCO: NCC(N)C(=O)OCO; -21.9; -21.8
N=CC(N)C(O)OCO: NCC(N)C(=O)OCO; -18.5; -18.4
NC=C(N)C(O)OCO: NCC(N)C(=O)OCO; -18.8; -18.3
N=C(CN)C(O)OC=[N+]([O-])O: NCC(N)C(=O)OC[N+](=O)[O-]; -30.2; -29.6
NC=C(N)C(O)OC[N+](=O)[O-]: NCC(N)C(=O)OC[N+](=O)[O-]; -15.5; -15.5
NCC(N)=C(O)OC=[N+]([O-])O: NCC(N)C(=O)OC[N+](=O)[O-]; -36.4; -36.1
N=C(CN)C(O)OC[N+](=O)[O-]: NCC(N)C(=O)OC[N+](=O)[O-]; -13.7; -13.9
N=C(CN)C(O)OCc1ccccc1: NCC(N)C(=O)OCc1ccccc1; -16.6; -17.6
N=CC(N)C(O)OCc1ccccc1: NCC(N)C(=O)OCc1ccccc1; -18.5; -18.6
NCC(N)=C(O)OCc1ccccc1: NCC(N)C(=O)OCc1ccccc1; -23.7; -23.5
NC=C(N)C(O)OCc1ccccc1: NCC(N)C(=O)OCc1ccccc1; -19.6; -19.6
NCCOC(O)=C(N)Br: NCCOC(=O)C(N)Br; -28.8; -29.2
N=C(Br)C(O)OCCN: NCCOC(=O)C(N)Br; -21.6; -22.0
NCCOC(=O)C(N)=C(O)O: NCCOC(=O)C(N)C(=O)O; -8.1; -8.3
N=C(C(=O)O)C(O)OCCN: NCCOC(=O)C(N)C(=O)O; -23.8; -22.9
NCCOC(O)=C(N)C(=O)O: NCCOC(=O)C(N)C(=O)O; -14.0; -13.4
N=C(C(=O)OCCN)C(O)O: NCCOC(=O)C(N)C(=O)O; -22.1; -21.5
NCCOC(O)=C(N)C(F)(F)F: NCCOC(=O)C(N)C(F)(F)F; -22.1; -21.7
N=C(C(O)OCCN)C(F)(F)F: NCCOC(=O)C(N)C(F)(F)F; -26.1; -26.4
N=C(C(=O)OCCN)C(N)O: NCCOC(=O)C(N)C(N)=O; -25.1; -24.5
N=C(O)C(=N)C(O)OCCN: NCCOC(=O)C(N)C(N)=O; -33.8; -34.6
N=C(C(N)=O)C(O)OCCN: NCCOC(=O)C(N)C(N)=O; -19.1; -19.7
NCCOC(=O)C(N)=C(N)O: NCCOC(=O)C(N)C(N)=O; -7.8; -7.9